# Enthalpies of isomers, calculated (isolated molecules, 298.15 K)

## C9H14BN3O5 (±1.2 kJ/mol)

| isomer | enthalpy above the lowest of these (kJ/mol) |
| --- | --- |
| ON[C@H]1CCCO[C@H]1Oc1cnnc(B(O)O)c1 | 54 |
| ON[C@H]1CCCO[C@@H]1Oc1cnnc(B(O)O)c1 | 0 |

## C13H11F3N4O (±4 kJ/mol)

| isomer | enthalpy above the lowest of these (kJ/mol) |
| --- | --- |
| C#Cc1cc([C@H](Cc2nnno2)NC)cc(C(F)(F)F)c1 | 191 |
| CCc1cnnnc1N(C(=O)c1ccccc1)C(F)(F)F | 0 |

## C14H10N4O2 (±1.3 kJ/mol)

| isomer | enthalpy above the lowest of these (kJ/mol) |
| --- | --- |
| N#Cc1cc([N+](=O)[O-])ccc1/C=N\c1ccc(N)cc1 | 27 |
| N#Cc1cc([N+](=O)[O-])ccc1/C=N/c1ccc(N)cc1 | 0 |